Isomers, computed (gas phase, 298.15 K):

C8H10O4S (±1 kJ/mol)

isomer: relative enthalpy (kJ/mol)
C[S@](=O)C[C@H](C(=O)O)c1ccco1: 4
C[S@](=O)C[C@@H](C(=O)O)c1ccco1: 0

C7H12N2O5S (±3 kJ/mol)

COCS[C@H]1OO[C@]2([N+](=O)[O-])CCN[C@H]12: 487
C=C[C@H](CS(C)(=O)=O)C(=O)NC[N+](=O)[O-]: 189
NC[C@H]1[C@H](OC(=O)C=O)C[C@@H]1S(N)(=O)=O: 0

C3H4BFO3 (±1.5 kJ/mol)

O=C=C(F)CB(O)O: 93
O=C=C(CF)B(O)O: 0

C8H4F4O2 (±3 kJ/mol)

O=C(O)c1ccc(F)cc1C(F)(F)F: 1
O=C(F)c1ccc(OC(F)(F)F)cc1: 0